Enthalpies of homolysis, calculated (isolated molecules, 298.15 K, machine-learned potential, ±0.6 kcal/mol)

**CN(C)c1ccc2ccc(O)cc2n1**

bond: radicals formed; enthalpy of homolysis (kcal/mol)
C-N: [CH3] + C[N]c1ccc2ccc(O)cc2n1; 74.5
C-N: C[N]C + Oc1ccc2cc[c]nc2c1; 95.9
C-O: CN(C)c1ccc2cc[c]cc2n1 + [OH]; 112.1
C-H: [CH2]N(C)c1ccc2ccc(O)cc2n1 + [H]; 90.6
C-H: CN(C)c1[c]cc2ccc(O)cc2n1 + [H]; 110.8
C-H: CN(C)c1c[c]c2ccc(O)cc2n1 + [H]; 112.2
C-H: CN(C)c1ccc2[c]cc(O)cc2n1 + [H]; 112.7
C-H: CN(C)c1ccc2c[c]c(O)cc2n1 + [H]; 114.4
O-H: CN(C)c1ccc2ccc([O])cc2n1 + [H]; 87.2
C-H: CN(C)c1ccc2ccc(O)[c]c2n1 + [H]; 115.5

**[N-]=[N+]=Cc1ncccc1C=O**

C-C: [CH]=[N+]=[N-] + O=Cc1[c]nccc1; 103.5
C-C: [N-]=[N+]=Cc1[c]cccn1 + [CH]=O; 100.2
C-H: [N-]=[N+]=[C]c1ncccc1C=O + [H]; 99.9
C-H: [N-]=[N+]=Cc1n[c]ccc1C=O + [H]; 107.2
C-H: [N-]=[N+]=Cc1nc[c]cc1C=O + [H]; 114.7
C-H: [N-]=[N+]=Cc1ncc[c]c1C=O + [H]; 112.7
C-H: [N-]=[N+]=Cc1ncccc1[C]=O + [H]; 90.8

**OCCCCCc1ccc(C(F)(F)F)cc1**

C-O: [OH] + [CH2]CCCCc1ccc(C(F)(F)F)cc1; 94.1
C-C: [CH2]O + [CH2]CCCc1ccc(C(F)(F)F)cc1; 86.4
C-C: [CH2]CO + [CH2]CCc1ccc(C(F)(F)F)cc1; 89.3
C-C: [CH2]CCO + [CH2]Cc1ccc(C(F)(F)F)cc1; 89.7
C-C: [CH2]CCCO + [CH2]c1ccc(C(F)(F)F)cc1; 77.6
C-C: [CH2]CCCCO + FC(F)(F)c1cc[c]cc1; 103.7
C-C: OCCCCCc1cc[c]cc1 + F[C](F)F; 111.3
C-F: OCCCCCc1ccc([C](F)F)cc1 + [F]; 119.9
O-H: [O]CCCCCc1ccc(C(F)(F)F)cc1 + [H]; 104.8
C-H: O[CH]CCCCc1ccc(C(F)(F)F)cc1 + [H]; 95.1
C-H: OC[CH]CCCc1ccc(C(F)(F)F)cc1 + [H]; 99.5
C-H: OCC[CH]CCc1ccc(C(F)(F)F)cc1 + [H]; 98.2
C-H: OCCC[CH]Cc1ccc(C(F)(F)F)cc1 + [H]; 99.2
C-H: OCCCC[CH]c1ccc(C(F)(F)F)cc1 + [H]; 88.5
C-H: OCCCCCc1[c]cc(C(F)(F)F)cc1 + [H]; 112.8
C-H: OCCCCCc1c[c]c(C(F)(F)F)cc1 + [H]; 113.8

**N#Cc1cccnc1B(O)O**

C-C: [C]#N + OB(O)c1[c]cccn1; 131.1
C-B: N#Cc1[c]nccc1 + O[B]O; 114.6
B-O: N#Cc1cccnc1[B]O + [OH]; 151.4
C-H: N#Cc1[c]ccnc1B(O)O + [H]; 113.7
C-H: N#Cc1c[c]cnc1B(O)O + [H]; 113.9
C-H: N#Cc1cc[c]nc1B(O)O + [H]; 108.1
O-H: N#Cc1cccnc1B([O])O + [H]; 120.6